# Conformers of O=C(O)n1cnnn1 (calculated, isolated molecules, atoms numbered as in the SMILES, hydrogens last, from a machine-learned potential, ±0.1 kcal/mol)

conformer: shape | relative energy (kcal/mol)
1: O1-C2-O3-H9 -180°; O1-C2-N4-C5 0°; hydrogen bond O3-H···N8 2.06 Å | 0.00
2: O1-C2-O3-H9 0°; O1-C2-N4-C5 1° | 1.35
3: O1-C2-O3-H9 0°; O1-C2-N4-C5 -180° | 2.54

10
O=C(O)n1cnnn1 conformer 1, 0.00 kcal/mol
O -1.913 -0.973 0.711
C -1.104 -0.825 -0.146
O -1.115 -1.394 -1.338
N 0.023 0.034 0.041
C 0.375 0.784 1.104
N 1.488 1.409 0.824
N 1.822 1.027 -0.447
N 0.956 0.210 -0.920
H -0.338 -1.105 -1.842
H -0.193 0.834 2.014

10
O=C(O)n1cnnn1 conformer 2, 1.35 kcal/mol
O -0.324 -0.283 2.016
C 0.131 -0.679 0.984
O 0.787 -1.810 0.776
N 0.014 0.061 -0.208
C -0.582 1.266 -0.364
N -0.488 1.626 -1.611
N 0.189 0.604 -2.238
N 0.493 -0.329 -1.421
H 0.827 -2.264 1.627
H -1.046 1.806 0.440

10
O=C(O)n1cnnn1 conformer 3, 2.54 kcal/mol
O -1.229 -1.250 1.482
C -0.576 -0.349 1.066
O -0.195 0.746 1.736
N -0.068 -0.268 -0.247
C 0.685 0.687 -0.846
N 0.923 0.329 -2.074
N 0.293 -0.887 -2.230
N -0.296 -1.251 -1.158
H -0.554 0.661 2.628
H 1.016 1.583 -0.357